## Computed isomers (isolated molecules, 298.15 K, ±0.2 kcal/mol)

### C7H10O3S

isomer: enthalpy above the lowest of these (kcal/mol)
C=C[C@H](S)OC/C=C/C(=O)O: 0.0
C=C[C@H](S)OC/C=C\C(=O)O: 1.6

### C12H20N6O4S2

CC(C)[C@H]1CCC[C@@]2(S(=O)(=O)Nc3[nH]nnc3[N+](=O)[O-])NCS[C@@H]12: 0.0
CC(C)[C@H]1CCC[C@]2(S(=O)(=O)Nc3[nH]nnc3[N+](=O)[O-])NCS[C@H]12: 1.3
CC(C)[C@H]1CCC[C@@]2(S(=O)(=O)Nc3[nH]nnc3[N+](=O)[O-])NCS[C@H]12: 3.6
CC(C)[C@H]1CCC[C@]2(S(=O)(=O)Nc3[nH]nnc3[N+](=O)[O-])NCS[C@@H]12: 14.4

### C9H7ClOS

C=C/C=C(/C(=O)Cl)c1cccs1: 0.0
C=C/C=C(\C(=O)Cl)c1cccs1: 1.5